Enthalpies of isomers, calculated (isolated molecules, 298.15 K, machine-learned potential, ±2 kJ/mol)

C7H11NO2:

isomer: relative enthalpy (kJ/mol)
- COC[C@@H]1C=C1NC(C)=O: 172.6
- CC#CCC(=O)OCCN: 72.5
- C=CCNC(=O)C[C@@H]1CO1: 68.8
- CCO[C@@H]1CC[C@H](C#N)O1: 0.0

C11H16O4S:

- COc1ccc(C[C@@](O)(OC)[S@](C)=O)cc1: 122.7
- COc1ccc(C[C@@H](O)[C@H](O)[S@@](C)=O)cc1: 100.0
- CO[C@@](O)(Cc1ccccc1)CS(C)(=O)=O: 21.4
- Cc1ccc(C[C@@H](O)[C@H](O)S(C)(=O)=O)cc1: 5.7
- Cc1ccc([C@@H](O)[C@@H](O)CS(C)(=O)=O)cc1: 0.0